**Bond dissociation enthalpies (computed, gas phase, 298.15 K, ±0.6 kcal/mol)**

**CN(CC(=O)C1CCCNC1)C1(CCO)CCCSC1**

| bond | radicals formed | bond dissociation enthalpy (kcal/mol) |
| --- | --- | --- |
| C-N | [CH3] (methyl radical) + O=C(C[N]C1(CCO)CCCSC1)C1CCCNC1 | 76.4 |
| C-N | C[N]C1(CCO)CCCSC1 + [CH2]C(=O)C1CCCNC1 | 70.3 |
| C-C | [CH2]N(C)C1(CCO)CCCSC1 + O=[C]C1CCCNC1 | 75.4 |
| C-C | CN(C[C]=O)C1(CCO)CCCSC1 + [CH]1CCCNC1 | 84.7 |
| C-N | C[N]CC(=O)C1CCCNC1 + OCC[C]1CCCSC1 | 75.1 |
| C-C | CN(CC(=O)C1CCCNC1)[C]1CCCSC1 + [CH2]CO | 83.5 |
| C-C | [CH2]C1(N(C)CC(=O)C2CCCNC2)CCCSC1 + [CH2]O | 87.8 |
| C-O | [CH2]CC1(N(C)CC(=O)C2CCCNC2)CCCSC1 + [OH] (hydroxyl radical) | 97.1 |
| C-H | [CH2]N(CC(=O)C1CCCNC1)C1(CCO)CCCSC1 + [H] (hydrogen atom) | 92.7 |
| C-H | CN([CH]C(=O)C1CCCNC1)C1(CCO)CCCSC1 + [H] (hydrogen atom) | 79.8 |
| C-H | CN(CC(=O)[C]1CCCNC1)C1(CCO)CCCSC1 + [H] (hydrogen atom) | 89.3 |
| C-H | CN(CC(=O)C1[CH]CCNC1)C1(CCO)CCCSC1 + [H] (hydrogen atom) | 98.6 |
| C-H | CN(CC(=O)C1C[CH]CNC1)C1(CCO)CCCSC1 + [H] (hydrogen atom) | 99.1 |
| C-H | CN(CC(=O)C1CC[CH]NC1)C1(CCO)CCCSC1 + [H] (hydrogen atom) | 91.3 |
| N-H | CN(CC(=O)C1CCC[N]C1)C1(CCO)CCCSC1 + [H] (hydrogen atom) | 94.7 |
| C-H | CN(CC(=O)C1[CH]NCCC1)C1(CCO)CCCSC1 + [H] (hydrogen atom) | 92.4 |
| C-H | CN(CC(=O)C1CCCNC1)C1([CH]CO)CCCSC1 + [H] (hydrogen atom) | 98.5 |
| C-H | CN(CC(=O)C1CCCNC1)C1(C[CH]O)CCCSC1 + [H] (hydrogen atom) | 92.6 |
| O-H | CN(CC(=O)C1CCCNC1)C1(CC[O])CCCSC1 + [H] (hydrogen atom) | 107.5 |
| C-H | CN(CC(=O)C1CCCNC1)C1(CCO)[CH]CCSC1 + [H] (hydrogen atom) | 99.0 |
| C-H | CN(CC(=O)C1CCCNC1)C1(CCO)C[CH]CSC1 + [H] (hydrogen atom) | 97.0 |
| C-H | CN(CC(=O)C1CCCNC1)C1(CCO)CC[CH]SC1 + [H] (hydrogen atom) | 93.2 |
| C-H | CN(CC(=O)C1CCCNC1)C1(CCO)[CH]SCCC1 + [H] (hydrogen atom) | 91.4 |

**Nc1ncccc1C1CC1**

| bond | radicals formed | bond dissociation enthalpy (kcal/mol) |
| --- | --- | --- |
| C-N | [NH2] (amino radical) + [c]1ncccc1C1CC1 | 104.4 |
| C-C | Nc1[c]cccn1 + [CH]1CC1 | 113.6 |
| N-H | [NH]c1ncccc1C1CC1 + [H] (hydrogen atom) | 94.4 |
| C-H | Nc1n[c]ccc1C1CC1 + [H] (hydrogen atom) | 107.7 |
| C-H | Nc1nc[c]cc1C1CC1 + [H] (hydrogen atom) | 114.2 |
| C-H | Nc1ncc[c]c1C1CC1 + [H] (hydrogen atom) | 112.2 |
| C-H | Nc1ncccc1[C]1CC1 + [H] (hydrogen atom) | 96.8 |
| C-H | Nc1ncccc1C1[CH]C1 + [H] (hydrogen atom) | 109.0 |

**CN(C)c1ccc2ccc(F)nc2c1**

| bond | radicals formed | bond dissociation enthalpy (kcal/mol) |
| --- | --- | --- |
| C-N | [CH3] (methyl radical) + C[N]c1ccc2ccc(F)nc2c1 | 70.5 |
| C-N | C[N]C + Fc1ccc2cc[c]cc2n1 | 96.1 |
| C-F | CN(C)c1ccc2cc[c]nc2c1 + [F] (fluorine atom) | 126.0 |
| C-H | [CH2]N(C)c1ccc2ccc(F)nc2c1 + [H] (hydrogen atom) | 90.1 |
| C-H | CN(C)c1[c]cc2ccc(F)nc2c1 + [H] (hydrogen atom) | 111.3 |
| C-H | CN(C)c1c[c]c2ccc(F)nc2c1 + [H] (hydrogen atom) | 112.7 |
| C-H | CN(C)c1ccc2[c]cc(F)nc2c1 + [H] (hydrogen atom) | 113.0 |
| C-H | CN(C)c1ccc2c[c]c(F)nc2c1 + [H] (hydrogen atom) | 115.2 |
| C-H | CN(C)c1[c]c2nc(F)ccc2cc1 + [H] (hydrogen atom) | 114.3 |